## Proton affinity by substituent (calculated, gas phase, 298.15 K, ±0.02 eV)

substituent: molecule, product, proton affinity (eV)
- nitro: O=C(C[N+](=O)[O-])OC[N+](=O)[O-], O=[N+]([O-])COC(=[OH+])C[N+](=O)[O-], 7.884
- cyano: N#CCOC(=O)C[N+](=O)[O-], N#CCOC(=[OH+])C[N+](=O)[O-], 7.922
- trifluoromethyl: O=C(C[N+](=O)[O-])OCC(F)(F)F, O=[N+]([O-])CC(=[OH+])OCC(F)(F)F, 8.013
- fluoro: O=C(C[N+](=O)[O-])OCF, O=[N+]([O-])CC(=[OH+])OCF, 8.047
- methylsulfonyl: CS(=O)(=O)COC(=O)C[N+](=O)[O-], CS(=O)(=O)COC(=[OH+])C[N+](=O)[O-], 8.172
- hydroxy: O=C(C[N+](=O)[O-])OCO, O=[N+]([O-])CC(=[OH+])OCO, 8.260
- mercapto: O=C(C[N+](=O)[O-])OCS, O=[N+]([O-])CC(=[OH+])OCS, 8.285
- H: COC(=O)C[N+](=O)[O-], COC(=[OH+])C[N+](=O)[O-], 8.308
- ethynyl: C#CCOC(=O)C[N+](=O)[O-], C#CCOC(=[OH+])C[N+](=O)[O-], 8.317
- methyl: CCOC(=O)C[N+](=O)[O-], CCOC(=[OH+])C[N+](=O)[O-], 8.428
- methoxy: COCOC(=O)C[N+](=O)[O-], COCOC(=[OH+])C[N+](=O)[O-], 8.438
- methoxycarbonyl: COC(=O)COC(=O)C[N+](=O)[O-], COC(=O)COC(=[OH+])C[N+](=O)[O-], 8.439
- ethyl: CCCOC(=O)C[N+](=O)[O-], CCCOC(=[OH+])C[N+](=O)[O-], 8.450
- vinyl: C=CCOC(=O)C[N+](=O)[O-], C=CCOC(=[OH+])C[N+](=O)[O-], 8.455
- isopropyl: CC(C)COC(=O)C[N+](=O)[O-], CC(C)COC(=[OH+])C[N+](=O)[O-], 8.474
- acetyl: CC(=O)COC(=O)C[N+](=O)[O-], CC(=O)COC(=[OH+])C[N+](=O)[O-], 8.479
- tert-butyl: CC(C)(C)COC(=O)C[N+](=O)[O-], CC(C)(C)COC(=[OH+])C[N+](=O)[O-], 8.483
- phenyl: O=C(C[N+](=O)[O-])OCc1ccccc1, O=[N+]([O-])CC(=[OH+])OCc1ccccc1, 8.550
- 4-methylphenyl: Cc1ccc(COC(=O)C[N+](=O)[O-])cc1, Cc1ccc(COC(=[OH+])C[N+](=O)[O-])cc1, 8.610
- benzyl: O=C(C[N+](=O)[O-])OCCc1ccccc1, O=[N+]([O-])CC(=[OH+])OCCc1ccccc1, 8.673